**Computed bond dissociation enthalpy by substituent (isolated molecules, 298.15 K, ±1.9 kJ/mol)**

| substituent | molecule | product | bond dissociation enthalpy (kJ/mol) |
| --- | --- | --- | --- |
| 4-nitrophenyl | NC(=O)[SiH2]Cc1ccc([N+](=O)[O-])cc1 | NC(=O)[SiH2] + [CH2]c1ccc([N+](=O)[O-])cc1 | 323 |
| methoxy | COC[SiH2]C(N)=O | [CH2]OC + NC(=O)[SiH2] | 340 |
| cyclobutyl | NC(=O)[SiH2]CC1CCC1 | NC(=O)[SiH2] + [CH2]C1CCC1 | 363 |
| allyl | C=CCC[SiH2]C(N)=O | [CH2]CC=C + NC(=O)[SiH2] | 366 |
| benzyl | NC(=O)[SiH2]CCc1ccccc1 | NC(=O)[SiH2] + [CH2]Cc1ccccc1 | 372 |
| H | C[SiH2]C(N)=O | [CH3] + NC(=O)[SiH2] | 376 |

| substituent | molecule | product | bond dissociation enthalpy (kJ/mol) |
| --- | --- | --- | --- |
| chloro | CC(CCl)OS(=O)(=O)O | C[C](CCl)OS(=O)(=O)O + [H] | 406 |
| nitro | CC(C[N+](=O)[O-])OS(=O)(=O)O | C[C](C[N+](=O)[O-])OS(=O)(=O)O + [H] | 407 |
| tert-butyl | CC(CC(C)(C)C)OS(=O)(=O)O | C[C](CC(C)(C)C)OS(=O)(=O)O + [H] | 410 |
| methoxy | COCC(C)OS(=O)(=O)O | COC[C](C)OS(=O)(=O)O + [H] | 412 |
| H | CC(C)OS(=O)(=O)O | C[C](C)OS(=O)(=O)O + [H] | 416 |
| isopropyl | CC(C)CC(C)OS(=O)(=O)O | C[C](CC(C)C)OS(=O)(=O)O + [H] | 417 |
| ethyl | CCCC(C)OS(=O)(=O)O | CCC[C](C)OS(=O)(=O)O + [H] | 418 |
| ethynyl | C#CCC(C)OS(=O)(=O)O | C#CC[C](C)OS(=O)(=O)O + [H] | 421 |

| substituent | molecule | product | bond dissociation enthalpy (kJ/mol) |
| --- | --- | --- | --- |
| 4-(trifluoromethyl)phenyl | C#CCc1ccc(C(F)(F)F)cc1 | [C]#CCc1ccc(C(F)(F)F)cc1 + [H] | 556 |
| cyclobutyl | C#CCC1CCC1 | [C]#CCC1CCC1 + [H] | 556 |
| ethyl | C#CCCC | [C]#CCCC + [H] | 557 |
| isopropenyl | C#CCC(=C)C | [C]#CCC(=C)C + [H] | 558 |
| mercapto | C#CCS | [C]#CCS + [H] | 558 |
| chloromethyl | C#CCCCl | [C]#CCCCl + [H] | 559 |
| methoxycarbonyl | C#CCC(=O)OC | [C]#CCC(=O)OC + [H] | 560 |
| fluoro | C#CCF | [C]#CCF + [H] | 560 |
| methylsulfinyl | C#CCS(C)=O | [C]#CCS(C)=O + [H] | 560 |
| chloro | C#CCCl | [C]#CCCl + [H] | 560 |
| bromo | C#CCBr | [C]#CCBr + [H] | 560 |
| cyano | C#CCC#N | [C]#CCC#N + [H] | 562 |